Reaction enthalpies from bond strengths, computed (isolated molecules, 298.15 K, bond dissociation enthalpies in kJ/mol, machine-learned potential, ±2 kJ/mol)

C#CC1CCN(Cc2ccccc2)C(=O)C1 + CCl → C#CC + O=C1CC(Cl)CCN1Cc1ccccc1: ΔH -15.2 kJ/mol
  broken: C-C in C#CC1CCN(Cc2ccccc2)C(=O)C1 518.3, C-Cl in CCl 349.7
  formed: C-C in C#CC 528.0, C-Cl in O=C1CC(Cl)CCN1Cc1ccccc1 355.2

C#CC1CCN(F)C(=O)C1 + C → C#CC1CCN(C)C(=O)C1 + F: ΔH -218.5 kJ/mol
  broken: N-F in C#CC1CCN(F)C(=O)C1 300.5, C-H in C 438.0
  formed: N-C in C#CC1CCN(C)C(=O)C1 386.7, F-H in F 570.3